# Geometry, computed (gas phase, Å, at the energy minimum)

25
C11H9F3O2
H -1.341 1.750 -0.481
F 4.554 0.457 -1.219
F 4.228 -0.145 0.825
C -1.656 -1.468 0.523
H -4.758 -0.252 1.139
O 1.878 1.079 -1.552
C 0.405 -0.340 -0.361
C 2.447 0.912 -0.261
C -3.722 -0.271 0.832
H -3.693 1.794 0.240
H -1.088 -2.387 0.592
H 1.726 -0.314 1.401
C -1.794 0.855 -0.072
H -3.447 -2.344 1.311
C 0.702 0.384 -1.667
H 2.823 1.876 0.073
C 1.341 0.351 0.632
F 3.292 -1.235 -0.789
O 0.070 0.395 -2.675
C -3.123 0.880 0.329
C -1.048 -0.320 0.024
C 3.646 -0.014 -0.372
C -2.987 -1.445 0.928
H 0.723 -1.372 -0.518
H 0.820 1.174 1.119
SMILES: O=C1O[C@H](C(F)(F)F)C[C@H]1c1ccccc1

25
C11H9F3O2
C -0.755 -1.224 1.050
F 2.395 0.086 -3.532
H 0.872 1.973 -2.627
F 0.627 0.483 -4.702
C -1.331 0.835 -1.097
O -2.494 0.760 -0.857
H -0.996 -1.664 0.090
F 0.669 -1.199 -3.360
C -0.053 0.661 2.365
H -0.695 -2.013 4.344
C -0.179 -0.099 3.524
C -0.594 -1.422 3.445
C -0.336 0.105 1.121
C -0.155 0.913 -0.131
H 0.265 1.693 2.429
C 0.559 0.954 -2.394
H -0.064 1.971 0.132
O -0.862 0.890 -2.382
H -1.215 -3.009 2.138
H 0.043 0.345 4.484
C -0.883 -1.983 2.205
H 1.136 -0.582 -0.992
C 1.057 0.066 -3.515
H 1.965 0.957 -0.723
C 1.023 0.502 -1.013
SMILES: O=C1O[C@H](C(F)(F)F)C[C@@H]1c1ccccc1